**Conformers (calculated, isolated molecules, atoms numbered as in the SMILES, hydrogens last, ±0.004 eV)**

**C=CCN(C(=O)O)c1ccccc1**

conformer: shape | ΔE (eV)
- 1: C1-C2-C3-N4 -2°; C2-C3-N4-C5 -80°; C3-N4-C5-O6 173°; N4-C5-O7-H19 179°; C3-N4-C8-C9 -32° | 0.000
- 2: C1-C2-C3-N4 126°; C2-C3-N4-C5 77°; C3-N4-C5-O6 3°; N4-C5-O7-H19 179°; C3-N4-C8-C9 -130° | 0.006
- 3: C1-C2-C3-N4 -114°; C2-C3-N4-C5 -91°; C3-N4-C5-O6 -3°; N4-C5-O7-H19 178°; C3-N4-C8-C9 70° | 0.009
- 4: C1-C2-C3-N4 -2°; C2-C3-N4-C5 -81°; C3-N4-C5-O6 -6°; N4-C5-O7-H19 -179°; C3-N4-C8-C9 -41° | 0.009

**C=CCN(C=C)C(=O)O**

- 1: C1-C2-C3-N4 -3°; C2-C3-N4-C5 -82°; C3-N4-C5-C6 7°; C3-N4-C7-O8 1°; N4-C7-O9-H18 -180° | 0.000
- 2: C1-C2-C3-N4 -126°; C2-C3-N4-C5 83°; C3-N4-C5-C6 -3°; C3-N4-C7-O8 0°; N4-C7-O9-H18 -180° | 0.011
- 3: C1-C2-C3-N4 -117°; C2-C3-N4-C5 -82°; C3-N4-C5-C6 2°; C3-N4-C7-O8 2°; N4-C7-O9-H18 -180° | 0.023
- 4: C1-C2-C3-N4 -1°; C2-C3-N4-C5 -82°; C3-N4-C5-C6 177°; C3-N4-C7-O8 -176°; N4-C7-O9-H18 -180° | 0.134
- 5: C1-C2-C3-N4 -119°; C2-C3-N4-C5 83°; C3-N4-C5-C6 -178°; C3-N4-C7-O8 179°; N4-C7-O9-H18 -179° | 0.155

**C=CCN(C=O)C(=O)O**

- 1: C1-C2-C3-N4 -121°; C2-C3-N4-C5 96°; C3-N4-C5-O6 -178°; C3-N4-C7-O8 -1°; N4-C7-O9-H16 -1°; hydrogen bond O9-H···O6 1.66 Å | 0.000
- 2: C1-C2-C3-N4 -1°; C2-C3-N4-C5 85°; C3-N4-C5-O6 -177°; C3-N4-C7-O8 -4°; N4-C7-O9-H16 0°; hydrogen bond O9-H···O6 1.66 Å | 0.007
- 3: C1-C2-C3-N4 -110°; C2-C3-N4-C5 92°; C3-N4-C5-O6 2°; C3-N4-C7-O8 -1°; N4-C7-O9-H16 -179° | 0.027
- 4: C1-C2-C3-N4 -111°; C2-C3-N4-C5 -95°; C3-N4-C5-O6 176°; C3-N4-C7-O8 5°; N4-C7-O9-H16 0°; hydrogen bond O9-H···O6 1.67 Å | 0.028
- 5: C1-C2-C3-N4 2°; C2-C3-N4-C5 -91°; C3-N4-C5-O6 -1°; C3-N4-C7-O8 2°; N4-C7-O9-H16 -179° | 0.040